Reaction energies, computed (gas phase, 298.15 K, machine-learned potential, ±3 kJ/mol)

reaction: type | ΔH (kJ/mol) | ΔG (kJ/mol)
- NCc1cscc1N + ClCl (chlorine) ⇌ NCc1c(N)csc1Cl + Cl (hydrogen chloride): chlorination of the aromatic ring | -109.8 | -108.2
- NCc1cscc1N + O[N+](=O)[O-] (nitric acid) ⇌ NCc1c(N)csc1[N+](=O)[O-] + O (water): nitration of the aromatic ring with nitric acid | -110.6 | -105.0
- CC(=O)NC(C)CS + ClCl (chlorine) ⇌ CC(CS)NC(=O)CCl + Cl (hydrogen chloride): chlorination of a saturated carbon | -113.2 | -108.7
- CC(=O)NC(C)CS + C (methane) ⇌ CC(=O)NC(C)C + CS (methanethiol): exchange of groups with methane | 18.2 | 8.1
- C=CCNCS + Br (hydrogen bromide) ⇌ CC(Br)CNCS: addition of hydrogen bromide to the C=C bond | -79.8 | -34.7
- C=CCNCS + C (methane) ⇌ C=C (ethylene) + CCNCS: exchange of groups with methane | 20.5 | 16.1
- Cc1ccc(Cl)cc1 + ClCl (chlorine) ⇌ Cc1ccc(Cl)cc1Cl + Cl (hydrogen chloride): chlorination of the aromatic ring | -123.8 | -119.3
- Cc1ccc(Cl)cc1 + O[N+](=O)[O-] (nitric acid) ⇌ Cc1ccc(Cl)c([N+](=O)[O-])c1 + O (water): nitration of the aromatic ring with nitric acid | -98.9 | -93.4
- C=CC(Br)SC#N + Cl (hydrogen chloride) ⇌ CC(Cl)C(Br)SC#N: addition of hydrogen chloride to the C=C bond | -65.1 | -18.7
- C=CC(Br)SC#N + Cl (hydrogen chloride) ⇌ C=CC(Cl)SC#N + Br (hydrogen bromide): exchange of bromine for chlorine | 10.0 | 9.9
- C=COCC=CCO + C=CC=C (1,3-butadiene) ⇌ OCC=CCOC1CC=CCC1: Diels-Alder reaction with 1,3-butadiene | -155.6 | -93.8
- C=COCC=CCO + O (water) ⇌ C=COCC(O)CCO: addition of water to the C=C bond | -52.9 | -4.0
- O=CCNC(=O)CCO + C#N (hydrogen cyanide) ⇌ N#CC(O)CNC(=O)CCO: addition of hydrogen cyanide to the carbonyl group | -53.6 | -10.9
- O=CCNC(=O)CCO + C (methane) ⇌ CCC(=O)NCC=O + CO (methanol): exchange of groups with methane | 34.5 | 20.0